Conformers (computed, gas phase, atoms numbered as in the SMILES, hydrogens last, machine-learned potential, ±0.4 kJ/mol):

**ON[C@H]1C[C@H](S)CS[C@@H]1Cl**

{"conformer": "1", "shape": "H11-O1-N2-C3 124°; O1-N2-C3-C4 52°; C4-C5-S6-H17 -58°; N2 on C3 axial; S6 on C5 equatorial; Cl10 on C9 axial", "energy_above_the_lowest_kj_per_mol": 0.0}
{"conformer": "2", "shape": "H11-O1-N2-C3 127°; O1-N2-C3-C4 169°; C4-C5-S6-H17 173°; N2 on C3 axial; S6 on C5 equatorial; Cl10 on C9 axial", "energy_above_the_lowest_kj_per_mol": 3.1}
{"conformer": "3", "shape": "H11-O1-N2-C3 127°; O1-N2-C3-C4 169°; C4-C5-S6-H17 64°; N2 on C3 axial; S6 on C5 equatorial; Cl10 on C9 axial", "energy_above_the_lowest_kj_per_mol": 6.0}
{"conformer": "4", "shape": "H11-O1-N2-C3 -52°; O1-N2-C3-C4 -59°; C4-C5-S6-H17 64°; N2 on C3 axial; S6 on C5 equatorial; Cl10 on C9 axial", "energy_above_the_lowest_kj_per_mol": 21.5}
{"conformer": "5", "shape": "H11-O1-N2-C3 128°; O1-N2-C3-C4 -67°; C4-C5-S6-H17 -59°", "energy_above_the_lowest_kj_per_mol": 23.1}

**ON[C@H]1C[C@@H](S)CS[C@@H]1Cl**

{"conformer": "1", "shape": "H11-O1-N2-C3 127°; O1-N2-C3-C4 -70°; C4-C5-S6-H17 59°; N2 on C3 equatorial; S6 on C5 equatorial; Cl10 on C9 equatorial", "energy_above_the_lowest_kj_per_mol": 0.0}
{"conformer": "2", "shape": "H11-O1-N2-C3 126°; O1-N2-C3-C4 -71°; C4-C5-S6-H17 -175°; N2 on C3 equatorial; S6 on C5 equatorial; Cl10 on C9 equatorial", "energy_above_the_lowest_kj_per_mol": 0.6}
{"conformer": "3", "shape": "H11-O1-N2-C3 -124°; O1-N2-C3-C4 178°; C4-C5-S6-H17 -61°; N2 on C3 axial; S6 on C5 axial; Cl10 on C9 axial", "energy_above_the_lowest_kj_per_mol": 0.9}
{"conformer": "4", "shape": "H11-O1-N2-C3 126°; O1-N2-C3-C4 -70°; C4-C5-S6-H17 -58°; N2 on C3 equatorial; S6 on C5 equatorial; Cl10 on C9 equatorial", "energy_above_the_lowest_kj_per_mol": 3.0}
{"conformer": "5", "shape": "H11-O1-N2-C3 -126°; O1-N2-C3-C4 72°; C4-C5-S6-H17 -176°; N2 on C3 equatorial; S6 on C5 equatorial; Cl10 on C9 equatorial", "energy_above_the_lowest_kj_per_mol": 4.6}